## Bond lengths and angles (computed, isolated molecules, atoms numbered as in the SMILES, hydrogens last)

### NCC[C@H]([SiH3])C=O

bond	length (Å)
N1-C2	1.464
C2-C3	1.518
C3-C4	1.526
C4-Si5	1.910
C4-C6	1.496
C6=O7	1.211

angle	value (degrees)
N1-C2-C3	108.1
C2-C3-C4	112.5
C3-C4-Si5	118.2
C3-C4-C6	112.7
Si5-C4-C6	107.5
C4-C6-O7	124.6

### COc1nc2c[nH]cc2cc1CN

bond	length (Å)
C1-O2	1.425
O2-C3	1.353
C3:N4	1.295
N4:C5	1.372
C5:C6	1.382
C6:N7	1.369
N7:C8	1.364
C8:C9	1.386
C9:C10	1.420
C10:C11	1.362
C11-C12	1.505
C12-N13	1.463
C11:C3	1.449
C9:C5	1.432

angle	value (degrees)
C1-O2-C3	115.7
O2-C3-N4	119.7
O2-C3-C11	113.7
N4-C3-C11	126.7
C3-N4-C5	115.3
N4-C5-C6	128.6
N4-C5-C9	123.7
C6-C5-C9	107.7
C5-C6-N7	106.5
C6-N7-C8	111.8
N7-C8-C9	106.8
C8-C9-C10	134.7
C8-C9-C5	107.2
C10-C9-C5	118.0

### NCN[C@H](S)C(=O)O

bond	length (Å)
N1-C2	1.439
C2-N3	1.462
N3-C4	1.426
C4-S5	1.857
C4-C6	1.509
C6=O7	1.203
C6-O8	1.340

angle	value (degrees)
N1-C2-N3	113.2
C2-N3-C4	115.2
N3-C4-S5	117.6
N3-C4-C6	108.9
S5-C4-C6	106.1
C4-C6-O7	123.7
C4-C6-O8	112.5
O7-C6-O8	123.9

### CC(C)(C)[C@H](C#N)C[N+](=O)[O-]

bond	length (Å)
C1-C2	1.527
C2-C3	1.528
C2-C4	1.528
C2-C5	1.553
C5-C6	1.467
C6#N7	1.156
C5-C8	1.529
C8-N9	1.501
N9=O10	1.220
N9-O11	1.219

angle	value (degrees)
C1-C2-C3	109.7
C1-C2-C4	109.4
C1-C2-C5	111.1
C3-C2-C4	109.1
C3-C2-C5	109.7
C4-C2-C5	107.8
C2-C5-C6	110.5
C2-C5-C8	115.5
C6-C5-C8	107.7
C5-C6-N7	178.6
C5-C8-N9	112.1
C8-N9-O10	117.8
C8-N9-O11	116.7
O10-N9-O11	125.5

### CO/C=C/C=C/C=C\Oc1ccccc1

bond	length (Å)
C1-O2	1.416
O2-C3	1.349
C3=C4	1.344
C4-C5	1.446
C5=C6	1.348
C6-C7	1.445
C7=C8	1.339
C8-O9	1.369
O9-C10	1.371
C10:C11	1.392
C11:C12	1.387
C12:C13	1.393
C13:C14	1.388
C14:C15	1.393
C15:C10	1.390

angle	value (degrees)
C1-O2-C3	115.9
O2-C3-C4	127.8
C3-C4-C5	121.2
C4-C5-C6	123.9
C5-C6-C7	123.4
C6-C7-C8	124.4
C7-C8-O9	120.8
C8-O9-C10	117.5
O9-C10-C11	116.2
O9-C10-C15	123.0
C11-C10-C15	120.8
C10-C11-C12	119.5
C11-C12-C13	120.5
C12-C13-C14	119.5